Calculated positions (Å), a relaxed molecule. Atoms in the order of the SMILES, hydrogens last

**CCCOCC(F)(F)F**

Bonds of each atom but hydrogen, with their lengths:
C1: C2 1.521, H10 1.089, H11 1.090, H12 1.088
C2: C1 1.521, C3 1.510, H13 1.091, H14 1.092
C3: C2 1.510, O4 1.418, H15 1.096, H16 1.097
O4: C3 1.418, C5 1.392
C5: O4 1.392, C6 1.508, H17 1.096, H18 1.095
C6: C5 1.508, F7 1.333, F8 1.332, F9 1.340
F7: C6 1.333
F8: C6 1.332
F9: C6 1.340

C1: at (-2.251, 1.061, -0.117)
C2: at (-1.779, -0.150, -0.907)
C3: at (-0.277, -0.195, -1.060)
O4: at (0.303, -0.312, 0.229)
C5: at (1.694, -0.340, 0.172)
C6: at (2.224, -0.474, 1.577)
F7: at (1.810, -1.596, 2.165)
F8: at (1.857, 0.547, 2.350)
F9: at (3.563, -0.501, 1.548)
H10: at (-3.338, 1.084, -0.052)
H11: at (-1.924, 1.986, -0.591)
H12: at (-1.848, 1.041, 0.893)
H13: at (-2.106, -1.070, -0.421)
H14: at (-2.216, -0.145, -1.908)
H15: at (0.028, -1.048, -1.677)
H16: at (0.087, 0.721, -1.542)
H17: at (2.108, 0.582, -0.252)
H18: at (2.067, -1.192, -0.406)